Calculated conformers (isolated molecules, atoms numbered as in the SMILES, hydrogens last, ±0.4 kJ/mol)

CC[C@H](O[C@@H]1[C@H](F)[C@@H](OC)[C@]1(C#N)C(C)=O)c1ccccc1

conformer: shape, relative energy (kJ/mol)
1: C1-C2-C3-O4 -61°; C2-C3-O4-C5 167°; C3-O4-C5-C6 -87°; C6-C8-O9-C10 179°; C8-C11-C14-C15 -175°, 0.00
2: C1-C2-C3-O4 -177°; C2-C3-O4-C5 166°; C3-O4-C5-C6 -89°; C6-C8-O9-C10 179°; C8-C11-C14-C15 -174°, 0.68
3: C1-C2-C3-O4 59°; C2-C3-O4-C5 160°; C3-O4-C5-C6 -88°; C6-C8-O9-C10 180°; C8-C11-C14-C15 -178°, 4.60
4: C1-C2-C3-O4 -176°; C2-C3-O4-C5 160°; C3-O4-C5-C6 -142°; C6-C8-O9-C10 178°; C8-C11-C14-C15 159°, 7.85
5: C1-C2-C3-O4 -63°; C2-C3-O4-C5 170°; C3-O4-C5-C6 -92°; C6-C8-O9-C10 177°; C8-C11-C14-C15 -10°, 13.46

CC[C@H](O[C@@H]1[C@H](F)[C@@H](OC)[C@@]1(C#N)C(C)=O)c1ccccc1

1: C1-C2-C3-O4 -177°; C2-C3-O4-C5 168°; C3-O4-C5-C6 -95°; C6-C8-O9-C10 -74°; C8-C11-C14-C15 -95°, 0.00
2: C1-C2-C3-O4 -63°; C2-C3-O4-C5 167°; C3-O4-C5-C6 -95°; C6-C8-O9-C10 -164°; C8-C11-C14-C15 -99°, 0.24
3: C1-C2-C3-O4 -178°; C2-C3-O4-C5 167°; C3-O4-C5-C6 -95°; C6-C8-O9-C10 -164°; C8-C11-C14-C15 -100°, 0.86

CC[C@H](O[C@H]1CC[C@H](C(=O)OC)C1)c1ccn(C)c1

1: C1-C2-C3-O4 -60°; C2-C3-O4-C5 173°; C3-O4-C5-C6 174°; C7-C8-C9-O10 -27°; C8-C9-O11-C12 177°, 0.00
2: C1-C2-C3-O4 -178°; C2-C3-O4-C5 168°; C3-O4-C5-C6 165°; C7-C8-C9-O10 -65°; C8-C9-O11-C12 -179°, 3.59
3: C1-C2-C3-O4 -174°; C2-C3-O4-C5 173°; C3-O4-C5-C6 92°; C7-C8-C9-O10 -54°; C8-C9-O11-C12 179°, 6.17
4: C1-C2-C3-O4 -57°; C2-C3-O4-C5 -77°; C3-O4-C5-C6 146°; C7-C8-C9-O10 -24°; C8-C9-O11-C12 174°, 10.86

CC[C@H](O[C@H]1CC[C@@H](C(=O)OC)C1)c1ccn(C)c1

1: C1-C2-C3-O4 -60°; C2-C3-O4-C5 172°; C3-O4-C5-C6 93°; C7-C8-C9-O10 13°; C8-C9-O11-C12 -177°, 0.00
2: C1-C2-C3-O4 -176°; C2-C3-O4-C5 170°; C3-O4-C5-C6 91°; C7-C8-C9-O10 10°; C8-C9-O11-C12 -177°, 0.04
3: C1-C2-C3-O4 -62°; C2-C3-O4-C5 172°; C3-O4-C5-C6 173°; C7-C8-C9-O10 19°; C8-C9-O11-C12 -177°, 0.08
4: C1-C2-C3-O4 -176°; C2-C3-O4-C5 175°; C3-O4-C5-C6 175°; C7-C8-C9-O10 13°; C8-C9-O11-C12 -177°, 0.22
5: C1-C2-C3-O4 -62°; C2-C3-O4-C5 172°; C3-O4-C5-C6 177°; C7-C8-C9-O10 92°; C8-C9-O11-C12 176°, 1.31

CC[C@H](OCCc1cccc(O)c1)c1cncnn1

1: C1-C2-C3-O4 -176°; C2-C3-O4-C5 168°; C3-O4-C5-C6 163°; O4-C5-C6-C7 -62°; C5-C6-C7-C8 -78°, 0.00
2: C1-C2-C3-O4 -175°; C2-C3-O4-C5 176°; C3-O4-C5-C6 -85°; O4-C5-C6-C7 66°; C5-C6-C7-C8 -128°, 7.01
3: C1-C2-C3-O4 -64°; C2-C3-O4-C5 171°; C3-O4-C5-C6 -64°; O4-C5-C6-C7 -50°; C5-C6-C7-C8 -62°, 8.72
4: C1-C2-C3-O4 53°; C2-C3-O4-C5 66°; C3-O4-C5-C6 170°; O4-C5-C6-C7 179°; C5-C6-C7-C8 86°, 8.88
5: C1-C2-C3-O4 -176°; C2-C3-O4-C5 172°; C3-O4-C5-C6 -76°; O4-C5-C6-C7 176°; C5-C6-C7-C8 97°, 9.66

CC[C@H](OCCl)c1cc[nH]c1

1: C1-C2-C3-O4 -174°; C2-C3-O4-C5 -180°; C3-O4-C5-Cl6 -68°; C2-C3-C7-C8 55°, 0.00
2: C1-C2-C3-O4 -64°; C2-C3-O4-C5 168°; C3-O4-C5-Cl6 -74°; C2-C3-C7-C8 -101°, 5.73
3: C1-C2-C3-O4 61°; C2-C3-O4-C5 165°; C3-O4-C5-Cl6 -74°; C2-C3-C7-C8 -89°, 7.67
4: C1-C2-C3-O4 -62°; C2-C3-O4-C5 145°; C3-O4-C5-Cl6 78°; C2-C3-C7-C8 62°, 15.79